Distorted molecules, calculated positions (Å) and forces (kJ/mol/Å, ±0.9). Atoms in the order of the SMILES, hydrogens last

N#C[C@@](O)(CCC(=O)O)c1ccc(F)cc1

Energy above the relaxed shape: 45.1 kJ/mol

atom  x (Å)   y (Å)   z (Å)   Fx (kJ/mol/Å)  Fy (kJ/mol/Å)  Fz (kJ/mol/Å)
N1    1.455   -3.377  0.843   -49.4          116.7          -4.1
C2    0.958   -2.319  0.814   80.6           -193.2         23.7
C3    0.365   -0.996  0.766   -75.1          162.2          -36.7
O4    -0.533  -0.789  1.842   138.9          63.1           120.6
C5    1.554   0.059   0.772   -74.7          -195.5         -143.7
C6    1.097   1.468   0.835   53.7           133.6          -98.1
C7    0.841   1.945   2.222   -86.3          172.4          -64.6
O8    0.758   1.268   3.195   20.0           -87.6          123.0
O9    0.597   3.288   2.256   31.4           -38.2          17.1
C10   -0.454  -0.863  -0.533  81.2           6.0            59.2
C11   -1.702  -0.256  -0.558  4.7            -4.9           231.7
C12   -2.410  -0.098  -1.695  -1.7           -19.9          -255.1
C13   -1.836  -0.527  -2.907  198.5          -13.0          181.9
F14   -2.474  -0.360  -4.033  -75.9          11.8           -108.2
C15   -0.528  -1.064  -2.935  -106.2         -9.1           79.7
C16   0.149   -1.265  -1.700  -207.3         76.5           -183.0
H17   0.000   -0.357  2.584   -100.5         -76.1          -115.7
H18   2.137   -0.200  1.616   83.7           -11.1          84.7
H19   2.147   -0.172  -0.150  -43.6          41.2           79.7
H20   0.196   1.651   0.223   28.7           -5.0           27.4
H21   1.892   2.125   0.400   -65.8          -33.4          32.4
H22   0.433   3.558   3.179   6.6            -37.7          -45.1
H23   -2.154  0.043   0.393   28.9           -7.4           -36.8
H24   -3.367  0.372   -1.750  -46.1          13.9           22.3
H25   -0.161  -1.410  -3.889  27.0           4.2            6.6
H26   1.070   -1.745  -1.703  148.7          -69.5          1.0

Bond to hydrogen, length, relaxed length, force on H away from its neighbour:
O4–H17 1.011 0.967 -170.5
C5–H18 1.058 1.090 116.4
C5–H19 1.120 1.089 -97.2
C6–H20 1.104 1.092 -39.4
C6–H21 1.119 1.089 -78.9
O9–H22 0.976 0.966 -54.2
C11–H23 1.095 1.078 -45.9
C12–H24 1.068 1.080 46.3
C15–H25 1.079 1.079 2.0
C16–H26 1.039 1.082 164.0

C#CC[C@@H]1CC[C@@H]1[C@@H]1CO1

Energy above the relaxed shape: 36.9 kJ/mol

atom  x (Å)   y (Å)   z (Å)   Fx (kJ/mol/Å)  Fy (kJ/mol/Å)  Fz (kJ/mol/Å)
C1    3.433   0.317   -1.094  -282.7         -182.1         78.7
C2    2.431   -0.372  -0.848  321.6          217.0          -87.6
C3    1.281   -1.188  -0.556  68.3           -70.4          -95.4
C4    0.593   -0.776  0.664   -120.4         5.4            214.0
C5    -0.772  -1.476  0.990   87.5           59.6           315.1
C6    -1.356  -0.082  1.462   218.2          -74.3          -58.6
C7    -0.165  0.573   0.681   -10.4          65.4           32.6
C8    -0.519  1.036   -0.696  -39.0          73.5           -78.2
C9    -1.784  1.725   -0.999  48.4           8.7            -105.0
O10   -1.598  0.357   -1.418  54.2           48.9           48.5
H11   4.262   0.947   -1.242  33.9           19.7           -12.3
H12   1.622   -2.211  -0.480  6.6            -41.9          18.3
H13   0.624   -1.185  -1.404  -49.7          12.8           -45.5
H14   1.278   -0.830  1.538   -43.3          -0.6           -50.0
H15   -1.265  -1.822  0.146   -82.0          -62.3          -154.2
H16   -0.759  -2.255  1.805   6.7            58.8           -97.9
H17   -1.248  0.111   2.520   -4.4           -18.6          21.1
H18   -2.326  0.143   1.132   -120.4         31.6           -39.4
H19   0.351   1.416   1.203   -30.1          -56.3          -40.7
H20   0.335   1.315   -1.338  -44.9          -32.9          28.8
H21   -1.855  2.468   -1.818  25.0           -59.2          48.7
H22   -2.512  1.867   -0.237  -43.0          -2.8           59.1

Bond to hydrogen, length, relaxed length, force on H away from its neighbour:
C1–H11 1.052 1.063 40.3
C3–H12 1.081 1.091 43.0
C3–H13 1.073 1.093 66.4
C4–H14 1.112 1.092 -66.0
C5–H15 1.037 1.090 185.3
C5–H16 1.127 1.088 -111.3
C6–H17 1.081 1.087 16.9
C6–H18 1.049 1.088 130.5
C7–H19 1.118 1.090 -75.4
C8–H20 1.104 1.086 -59.8
C9–H21 1.108 1.082 -77.3
C9–H22 1.063 1.083 71.4

C=C[C@@H]1N[C@@H]1c1ccc(F)cc1

Energy above the relaxed shape: 174.8 kJ/mol

atom  x (Å)   y (Å)   z (Å)   Fx (kJ/mol/Å)  Fy (kJ/mol/Å)  Fz (kJ/mol/Å)
C1    -1.793  2.827   0.539   -53.2          -217.1         -67.5
C2    -1.187  1.821   -0.194  -192.7         83.9           207.1
C3    0.182   1.967   -0.748  -136.5         -19.0          55.7
N4    0.337   1.270   -1.979  216.1          -41.3          -182.0
C5    1.080   0.770   -0.740  63.1           154.9          -188.1
C6    0.717   -0.552  -0.261  229.6          47.3           434.4
C7    1.252   -0.937  1.059   125.9          478.9          -209.6
C8    0.931   -2.073  1.630   47.6           -409.8         272.1
C9    0.139   -3.007  1.016   -387.2         110.1          -416.4
F10   -0.275  -4.143  1.617   66.4           47.9           -12.2
C11   -0.581  -2.605  -0.283  572.4          203.1          527.1
C12   -0.139  -1.382  -0.850  -150.7         -297.6         83.4
H13   -1.341  3.775   0.665   55.7           77.1           3.0
H14   -2.797  2.730   1.044   121.1          -18.9          -80.2
H15   -1.740  0.832   -0.235  100.7          121.5          -25.7
H16   0.590   2.955   -0.652  34.5           23.2           21.9
H17   1.020   1.714   -2.688  -133.1         -69.5          172.7
H18   2.148   1.055   -0.721  -62.0          -39.0          9.6
H19   1.933   -0.222  1.668   -116.1         -109.9         -140.8
H20   1.408   -2.432  2.561   -37.3          60.2           -35.6
H21   -1.150  -3.298  -0.696  -262.6         -256.6         -197.5
H22   -0.551  -1.092  -1.735  -101.9         70.1           -231.2

Bond to hydrogen, length, relaxed length, force on H away from its neighbour:
C1–H13 1.058 1.081 93.3
C1–H14 1.128 1.081 -142.1
C2–H15 1.134 1.082 -154.2
C3–H16 1.073 1.084 36.4
N4–H17 1.080 1.012 -226.1
C5–H18 1.106 1.084 -69.8
C7–H19 1.160 1.083 -209.8
C8–H20 1.106 1.079 -65.6
C11–H21 0.987 1.080 414.1
C12–H22 1.018 1.080 262.1

COC(=O)/C=C\C=[N+]=[N-]

Energy above the relaxed shape: 16.8 kJ/mol

atom  x (Å)   y (Å)   z (Å)   Fx (kJ/mol/Å)  Fy (kJ/mol/Å)  Fz (kJ/mol/Å)
C1    2.342   -1.032  1.640   6.5            66.8           127.1
O2    1.311   -1.399  0.793   -128.1         20.4           -121.7
C3    0.540   -0.337  0.367   -2.6           -323.7         -54.8
O4    0.743   0.766   0.721   36.6           256.1          70.7
C5    -0.505  -0.820  -0.532  -39.7          -58.0          -80.2
C6    -1.397  -0.006  -1.155  -30.3          -70.3          32.5
C7    -1.492  1.398   -0.962  39.0           5.7            13.9
N8    -2.431  2.045   -1.583  -56.5          21.7           -9.5
N9    -3.286  2.590   -2.090  3.7            8.9            -13.0
H10   2.855   -1.929  1.908   42.5           -44.2          5.8
H11   1.933   -0.566  2.536   4.0            -7.8           14.6
H12   2.988   -0.293  1.207   46.4           16.8           -41.2
H13   -0.549  -1.893  -0.784  18.9           70.3           41.9
H14   -2.182  -0.489  -1.765  58.7           39.7           19.0
H15   -0.842  1.976   -0.328  0.7            -2.4           -5.3

Bond to hydrogen, length, relaxed length, force on H away from its neighbour:
C1–H10 1.068 1.084 59.0
C1–H11 1.090 1.086 7.2
C1–H12 1.073 1.088 56.1
C5–H13 1.103 1.077 -78.7
C6–H14 1.105 1.084 -69.5
C7–H15 1.076 1.076 -4.0

COCn1ccc(=O)cc1

Energy above the relaxed shape: 353.6 kJ/mol

atom  x (Å)   y (Å)   z (Å)   Fx (kJ/mol/Å)  Fy (kJ/mol/Å)  Fz (kJ/mol/Å)
C1    -0.057  -1.729  -1.867  -687.9         81.7           -294.5
O2    0.553   -2.128  -0.832  361.5          -298.5         654.6
C3    1.359   -1.125  -0.033  -208.1         174.9          -1194.7
N4    0.616   -0.098  0.363   -308.9         408.9          118.5
C5    -0.279  -0.356  1.452   34.6           590.2          -321.8
C6    -1.083  0.721   1.765   -192.1         -537.0         508.2
C7    -1.182  2.019   1.240   -75.8          -48.4          228.9
O8    -1.916  2.826   1.775   -103.8         141.0          6.1
C9    -0.267  2.224   0.266   402.2          -226.6         -502.3
C10   0.536   1.166   -0.303  -266.5         -6.1           438.2
H11   -0.715  -2.561  -2.423  125.3          127.0          163.7
H12   -0.797  -0.911  -1.599  32.6           -51.4          -61.1
H13   0.505   -1.397  -2.632  244.6          148.5          -265.5
H14   1.776   -1.542  0.678   388.7          -454.3         611.3
H15   2.013   -0.785  -0.924  -2.5           -22.8          192.9
H16   -0.137  -1.272  1.850   -12.0          -251.4         154.8
H17   -1.776  0.476   2.769   163.9          91.0           -279.6
H18   -0.236  3.098   -0.313  -0.8           123.0          -37.8
H19   1.116   1.296   -1.154  105.0          10.5           -120.0

Bond to hydrogen, length, relaxed length, force on H away from its neighbour:
C1–H11 1.198 1.085 -233.1
C1–H12 1.135 1.092 -72.7
C1–H13 1.006 1.094 387.7
C3–H14 0.924 1.087 851.1
C3–H15 1.156 1.094 -156.7
C5–H16 1.009 1.080 287.7
C6–H17 1.244 1.079 -334.8
C9–H18 1.049 1.079 123.3
C10–H19 1.038 1.080 158.4

O=C1NC(=O)[C@@H](C2CC2)[C@@H]1B(O)O

Energy above the relaxed shape: 123.8 kJ/mol

atom  x (Å)   y (Å)   z (Å)   Fx (kJ/mol/Å)  Fy (kJ/mol/Å)  Fz (kJ/mol/Å)
O1    -3.255  0.321   -0.874  -1567.9        256.2          69.8
C2    -2.202  0.147   -0.941  1910.0         -313.3         -96.6
N3    -1.394  -0.261  -2.090  -152.9         29.9           16.1
C4    -0.032  -0.486  -1.910  -75.2          19.5           26.8
O5    0.722   -0.827  -2.783  11.5           -3.7           -7.4
C6    0.285   -0.231  -0.441  -37.9          1.1            -20.5
C7    1.409   0.755   -0.281  -2.8           2.6            3.7
C8    2.186   0.747   1.007   0.0            1.1            2.6
C9    2.823   0.261   -0.267  0.8            -2.7           -1.7
C10   -1.052  0.223   0.167   -122.1         11.9           12.3
B11   -1.569  -0.515  1.475   42.2           14.0           -16.5
O12   -2.886  -0.573  1.778   -27.0          3.3            -8.2
O13   -0.644  -1.078  2.297   -8.6           -7.1           11.3
H14   -1.857  -0.395  -2.976  27.8           -9.7           -20.2
H15   0.600   -1.185  -0.013  -2.5           0.0            1.1
H16   1.234   1.721   -0.739  0.1            0.2            -0.3
H17   1.900   0.011   1.745   0.2            0.9            -0.9
H18   2.513   1.695   1.405   -0.3           -0.9           0.0
H19   2.975   -0.801  -0.386  -0.2           1.8            0.1
H20   3.577   0.881   -0.726  -0.9           -0.3           -0.2
H21   -1.002  1.286   0.430   2.6            3.5            1.5
H22   -3.422  -0.191  1.069   0.4            -7.9           29.0
H23   -1.052  -1.483  3.067   2.7            -0.4           -1.7

Bond to hydrogen, length, relaxed length, force on H away from its neighbour:
N3–H14 1.009 1.009 6.3
C6–H15 1.092 1.092 -0.3
C7–H16 1.083 1.083 0.3
C8–H17 1.081 1.081 -1.3
C8–H18 1.079 1.079 -0.9
C9–H19 1.079 1.079 -1.8
C9–H20 1.079 1.079 -0.7
C10–H21 1.096 1.096 3.9
O12–H22 0.967 0.967 -24.6
O13–H23 0.961 0.961 -2.3